Conformers (calculated, gas phase, atoms numbered as in the SMILES, hydrogens last, from a machine-learned potential, ±0.4 kJ/mol)

**CC(C)(C)[C@H]1C[C@H](NN)OC[C@H]1C#C[C@@H]1CCSC1**

conformer: shape | relative energy (kJ/mol)
1: C1-C2-C5-C6 -44°; C6-C7-N8-N9 -173°; C7-N8-N9-H34 -89°; C2 on C5 equatorial; N8 on C7 axial; C13 on C12 axial; hydrogen bond N9-H···O10 2.29 Å | 0.0
2: C1-C2-C5-C6 75°; C6-C7-N8-N9 168°; C7-N8-N9-H34 -33°; C2 on C5 equatorial; N8 on C7 axial; C13 on C12 axial | 3.3
3: C1-C2-C5-C6 57°; C6-C7-N8-N9 -177°; C7-N8-N9-H34 -86° | 13.2
4: C1-C2-C5-C6 -168°; C6-C7-N8-N9 -65°; C7-N8-N9-H34 -91°; C2 on C5 equatorial; N8 on C7 axial; C13 on C12 axial | 18.7

**CC(C)(C)[C@H]1C[C@H](NN)OC[C@@H]1C#C[C@@H]1CCSC1**

1: C1-C2-C5-C6 -78°; C6-C7-N8-N9 168°; C7-N8-N9-H34 82°; C2 on C5 equatorial; N8 on C7 axial; C13 on C12 equatorial | 0.0
2: C1-C2-C5-C6 159°; C6-C7-N8-N9 168°; C7-N8-N9-H34 82°; C2 on C5 equatorial; N8 on C7 axial; C13 on C12 equatorial | 2.1
3: C1-C2-C5-C6 -180°; C6-C7-N8-N9 -68°; C7-N8-N9-H34 89° | 9.2
4: C1-C2-C5-C6 51°; C6-C7-N8-N9 -175°; C7-N8-N9-H34 29° | 11.7
5: C1-C2-C5-C6 65°; C6-C7-N8-N9 -69°; C7-N8-N9-H34 -83° | 14.1

**CC(=O)O/C=C/Cc1ccco1**

1: C1-C2-O4-C5 179°; C2-O4-C5-C6 180°; C5-C6-C7-C8 -117°; C6-C7-C8-C9 -114° | 0.0
2: C1-C2-O4-C5 -180°; C2-O4-C5-C6 -180°; C5-C6-C7-C8 -120°; C6-C7-C8-C9 112° | 0.5
3: C1-C2-O4-C5 -178°; C2-O4-C5-C6 -177°; C5-C6-C7-C8 5°; C6-C7-C8-C9 -104° | 1.2
4: C1-C2-O4-C5 -178°; C2-O4-C5-C6 -64°; C5-C6-C7-C8 -110°; C6-C7-C8-C9 15° | 10.0
5: C1-C2-O4-C5 179°; C2-O4-C5-C6 -23°; C5-C6-C7-C8 114°; C6-C7-C8-C9 111° | 13.3

**N#C[C@](O)(Br)CCCO**

1: C2-C3-O4-H10 169°; C2-C3-C6-C7 174°; C3-C6-C7-C8 76°; C6-C7-C8-O9 -74°; C7-C8-O9-H17 179°; hydrogen bond O4-H···O9 1.71 Å | 0.0
2: C2-C3-O4-H10 -178°; C2-C3-C6-C7 -159°; C3-C6-C7-C8 -56°; C6-C7-C8-O9 77°; C7-C8-O9-H17 -130°; hydrogen bond O4-H···O9 1.77 Å | 5.7
3: C2-C3-O4-H10 59°; C2-C3-C6-C7 -51°; C3-C6-C7-C8 -63°; C6-C7-C8-O9 69°; C7-C8-O9-H17 61°; hydrogen bond O4-H···O9 1.75 Å | 6.3
4: C2-C3-O4-H10 75°; C2-C3-C6-C7 -58°; C3-C6-C7-C8 -77°; C6-C7-C8-O9 74°; C7-C8-O9-H17 179°; hydrogen bond O4-H···O9 1.72 Å | 10.0
5: C2-C3-O4-H10 -54°; C2-C3-C6-C7 53°; C3-C6-C7-C8 179°; C6-C7-C8-O9 61°; C7-C8-O9-H17 180° | 10.9

**CCN1C[C@H](O[C@H](N)S(C)(=O)=O)[C@@]2(C(N)=O)C[C@H](OC)[C@H]2C1**

1: C1-C2-N3-C4 -72°; C4-C5-O6-C7 118°; C5-O6-C7-N8 -98°; O6-C7-N8-H32 -171°; O6-C7-S9-C10 49°; hydrogen bond N15-H···O12 2.11 Å | 0.0
2: C1-C2-N3-C4 -170°; C4-C5-O6-C7 112°; C5-O6-C7-N8 -127°; O6-C7-N8-H32 -54°; O6-C7-S9-C10 -172°; hydrogen bond N15-H···O11 2.14 Å | 2.2
3: C1-C2-N3-C4 -70°; C4-C5-O6-C7 82°; C5-O6-C7-N8 -149°; O6-C7-N8-H32 176°; O6-C7-S9-C10 57° | 8.8
4: C1-C2-N3-C4 -69°; C4-C5-O6-C7 87°; C5-O6-C7-N8 -85°; O6-C7-N8-H32 176°; O6-C7-S9-C10 -57°; C2 on N3 equatorial; O6 on C5 equatorial; C14 on C13 axial; C17 on C13 axial; C18 on C21 axial; hydrogen bond N15-H···O6 1.91 Å | 9.0
5: C1-C2-N3-C4 -70°; C4-C5-O6-C7 174°; C5-O6-C7-N8 -65°; O6-C7-N8-H32 179°; O6-C7-S9-C10 57°; C2 on N3 equatorial; O6 on C5 equatorial; C14 on C13 axial; C17 on C13 axial; C18 on C21 axial; hydrogen bond N15-H···O6 2.03 Å | 14.5

**CCN1C[C@H](O[C@@H](N)S(C)(=O)=O)[C@]2(C(N)=O)C[C@@H](OC)[C@H]2C1**

1: C1-C2-N3-C4 -71°; C4-C5-O6-C7 160°; C5-O6-C7-N8 151°; O6-C7-N8-H32 57°; O6-C7-S9-C10 169°; hydrogen bond N15-H···N3 1.92 Å | 0.0
2: C1-C2-N3-C4 63°; C4-C5-O6-C7 134°; C5-O6-C7-N8 63°; O6-C7-N8-H32 75°; O6-C7-S9-C10 46°; hydrogen bond N15-H···O19 1.86 Å | 11.9
3: C1-C2-N3-C4 -71°; C4-C5-O6-C7 116°; C5-O6-C7-N8 -52°; O6-C7-N8-H32 179°; O6-C7-S9-C10 -74°; hydrogen bond N15-H···O19 1.87 Å | 12.9